**Reaction energies (calculated, gas phase, 298.15 K, ±0.02 eV)**

| reaction | type | ΔH (eV) | ΔG (eV) |
| --- | --- | --- | --- |
| CSC(Cl)(Br)CO + Cl ⇌ CSC(Br)CO + ClCl | reverse of the chlorination of a saturated carbon | 1.098 | 1.066 |
| CSC=CO + Br ⇌ CSC(Br)CO | reverse of the loss of hydrogen bromide | -0.452 | 0.022 |
| CSC(Cl)CO + Br ⇌ CSC(Br)CO + Cl | reverse of the exchange of bromine for chlorine | -0.098 | -0.096 |
| CO + CSC(C)Br ⇌ CSC(Br)CO + C | reverse of the exchange of groups with methane | -0.265 | -0.164 |
| CS(=O)C(Br)CO + O ⇌ CSC(Br)CO + OO | reverse of the oxidation of the sulfur atom with hydrogen peroxide | 2.272 | 2.196 |
| CSC(Br)C=O + [H][H] ⇌ CSC(Br)CO | reverse of the loss of hydrogen from the alcohol | -0.922 | -0.523 |
| OCC(Br)SCCl + Cl ⇌ CSC(Br)CO + ClCl | reverse of the chlorination of a saturated carbon | 1.162 | 1.121 |
| CSC(N)CO + Br ⇌ CSC(Br)CO + N | reverse of the exchange of bromine for amino | -0.096 | -0.112 |
| NNc1ccnn1C(N)=O ⇌ N#Cn1nccc1NN + O | reverse of the addition of water to the C≡N bond | 1.809 | 1.301 |
| N#Cn1ncc(Cl)c1NN + Cl ⇌ N#Cn1nccc1NN + ClCl | reverse of the chlorination of the aromatic ring | 1.058 | 1.041 |
| N#Cn1ncc([N+](=O)[O-])c1NN + O ⇌ N#Cn1nccc1NN + O[N+](=O)[O-] | reverse of the nitration of the aromatic ring with nitric acid | 1.241 | 1.171 |
| N#Cn1nc(Cl)cc1NN + Cl ⇌ N#Cn1nccc1NN + ClCl | reverse of the chlorination of the aromatic ring | 1.161 | 1.145 |
| N#Cn1nc([N+](=O)[O-])cc1NN + O ⇌ N#Cn1nccc1NN + O[N+](=O)[O-] | reverse of the nitration of the aromatic ring with nitric acid | 1.012 | 0.959 |
| C[SiH2]CC(Br)CBr ⇌ C=CC[SiH2]C + BrBr | reverse of the addition of bromine to the C=C bond | 1.248 | 0.740 |
| C[SiH2]CCCCl ⇌ C=CC[SiH2]C + Cl | reverse of the addition of hydrogen chloride to the C=C bond | 0.585 | 0.132 |
| C[SiH2]CC(C)Cl ⇌ C=CC[SiH2]C + Cl | reverse of the addition of hydrogen chloride to the C=C bond | 0.705 | 0.228 |
| C=CC[SiH2]CCl + Cl ⇌ C=CC[SiH2]C + ClCl | reverse of the chlorination of a saturated carbon | 1.088 | 1.054 |
| C[SiH2]CCCO ⇌ C=CC[SiH2]C + O | reverse of the addition of water to the C=C bond | 0.295 | -0.180 |
| C=C + CC[SiH2]C ⇌ C=CC[SiH2]C + C | reverse of the exchange of groups with methane | -0.300 | -0.265 |
| C=CC(Cl)[SiH2]C + Cl ⇌ C=CC[SiH2]C + ClCl | reverse of the chlorination of a saturated carbon | 1.198 | 1.164 |
| CCC[SiH2]C ⇌ C=CC[SiH2]C + [H][H] | reverse of the hydrogenation of the C=C bond | 1.236 | 0.865 |